Calculated electron affinities of radicals (isolated molecules, 298.15 K, machine-learned potential, ±0.5 kcal/mol)

radical: anion; electron affinity (kcal/mol)
- [C]#CCC(=O)OC(C=C)C(C)=O: [C-]#CCC(=O)OC(C=C)C(C)=O; 79.3
- C#C[CH]C(=O)OC(C=C)C(C)=O: C#C[CH-]C(=O)OC(C=C)C(C)=O; 57.7
- C#CCC(=O)O[C](C=C)C(C)=O: C#CCC(=O)O[C-](C=C)C(C)=O; 47.6
- C#CCC(=O)OC(C=C)C([CH2])=O: C#CCC(=O)OC(C=C)C([CH2-])=O; 53.6
- N[CH]C(=O)Nc1cccc(S)c1: N[CH-]C(=O)Nc1cccc(S)c1; 31.8
- NCC(=O)[N]c1cccc(S)c1: NCC(=O)[N-]c1cccc(S)c1; 69.4
- NCC(=O)Nc1cccc([S])c1: NCC(=O)Nc1cccc([S-])c1; 58.1